Tautomers, computed (isolated molecules, 298.15 K, from a machine-learned potential, ±2 kJ/mol)

tautomer A: tautomer B, ΔH (A to B) (kJ/mol), ΔG (A to B) (kJ/mol), B at equilibrium (%)
- COC(=O)c1ncc(CN)[nH]1: COC(=O)c1nc(CN)c[nH]1, 1, 0, 45
- COC(O)=C1N=CC(CN)=N1: COC(=O)c1nc(CN)c[nH]1, -98, -101, >99
- COC(=O)C1N=CC(CN)=N1: COC(=O)c1nc(CN)c[nH]1, -86, -84, >99